**Computed bonds broken and formed (isolated molecules, 298.15 K, bond dissociation enthalpies in kJ/mol, machine-learned potential, ±2 kJ/mol)**

O=C(O)n1cccc1 + hydrogen chloride (Cl) -> O=C(O)n1cccc1Cl + hydrogen ([H][H]); broken C-H in O=C(O)n1cccc1 506.8, Cl-H in hydrogen chloride (Cl) 431.1; formed C-Cl in O=C(O)n1cccc1Cl 409.2, H-H in hydrogen ([H][H]) 435.4; ΔH 937.9 - 844.6 = 93.3 kJ/mol